Conformers of CO[C@@H]1C[C@H](CO)[C@](N)(C#CC(F)F)S1, computed (gas phase, atoms numbered as in the SMILES, hydrogens last, from a machine-learned potential, ±0.1 kcal/mol)

| conformer | shape | relative energy (kcal/mol) |
| --- | --- | --- |
| 1 | C1-O2-C3-C4 -173°; C4-C5-C6-O7 173°; C5-C6-O7-H25 45°; C5-C8-N9-H26 -176°; hydrogen bond O7-H···N9 2.08 Å | 0.00 |
| 2 | C1-O2-C3-C4 58°; C4-C5-C6-O7 173°; C5-C6-O7-H25 46°; C5-C8-N9-H26 -176°; hydrogen bond O7-H···N9 2.09 Å | 0.93 |
| 3 | C1-O2-C3-C4 -176°; C4-C5-C6-O7 41°; C5-C6-O7-H25 -79°; C5-C8-N9-H26 166°; hydrogen bond O7-H···O2 2.13 Å | 0.98 |
| 4 | C1-O2-C3-C4 -175°; C4-C5-C6-O7 -70°; C5-C6-O7-H25 54°; C5-C8-N9-H26 164°; hydrogen bond O7-H···O2 1.86 Å | 1.50 |
| 5 | C1-O2-C3-C4 -172°; C4-C5-C6-O7 66°; C5-C6-O7-H25 180°; C5-C8-N9-H26 68° | 2.08 |